One bond to hydrogen stretched or pressed: computed positions (pm) and forces (nN, ±0.014); atoms in the order of the SMILES, hydrogens last

| molecule | bond | relaxed length (pm) | length (pm) | force on H, away from its neighbour (nN) | energy above the relaxed shape (zJ) |
| --- | --- | --- | --- | --- | --- |
| N#Cc1ccc([C@@H]2C[C@H]2C#N)cc1 | C4–H14 | 108.0 | 99.4 | 6.266 | 25 |
| N#C/C=C/C=C/C=C\Cl | C7–H14 | 108.3 | 130.0 | -6.628 | 88 |
| NC(=O)CC(=S)OC[C@@H]1CO1 | N1–H13 | 100.4 | 130.5 | -9.343 | 190 |
| CN(/C=C/P(C)C)CC(C)(C)C | C12–H34 | 109.1 | 120.1 | -4.215 | 26 |
| FC/C=C/C=C\C=C\CCl | C9–H20 | 108.6 | 119.5 | -4.262 | 26 |
| N=C(CC(F)(F)F)c1ccc([N+](=O)[O-])cc1 | C15–H22 | 107.9 | 95.0 | 10.863 | 62 |
| C=C(/C=C/[N+](=O)[O-])C(=O)OC | C11–H18 | 108.4 | 95.3 | 10.609 | 61 |

## N#Cc1ccc([C@@H]2C[C@H]2C#N)cc1

21
positions, forces
N 274.1 -456.0 -29.7 -0.014 0.029 0.007
C 211.7 -359.3 -16.8 0.021 -0.043 -0.001
C 134.1 -239.6 -1.2 -0.100 0.075 -0.012
C 196.5 -120.8 37.2 -5.985 -0.082 -1.020
C 121.1 -5.3 51.4 -0.137 -0.054 -0.024
C -16.4 -6.6 27.6 0.068 -0.012 -0.001
C -97.4 117.0 45.8 -0.034 0.052 -0.066
C -188.8 164.7 -62.7 -0.016 0.019 0.057
C -61.1 240.6 -33.9 -0.021 -0.059 0.014
C -69.8 368.8 30.6 0.008 0.039 0.003
N -77.8 471.2 83.8 0.000 -0.009 -0.003
C -77.5 -125.9 -10.8 -0.030 0.029 0.021
C -3.3 -242.2 -25.2 0.034 -0.055 -0.016
H 294.5 -119.6 53.8 6.177 0.075 1.052
H 169.1 87.0 81.0 0.014 0.000 0.006
H -130.2 136.8 147.0 -0.001 0.002 0.009
H -281.6 211.9 -34.3 0.036 -0.021 -0.016
H -190.5 108.8 -155.0 -0.007 -0.001 -0.006
H 19.2 230.8 -105.4 0.000 0.002 -0.002
H -184.0 -127.6 -29.6 -0.005 0.005 -0.006
H -50.6 -334.6 -55.0 -0.007 0.006 -0.001

## N#C/C=C/C=C/C=C\Cl

15
positions, forces
N -328.3 217.4 -311.9 0.027 -0.009 0.022
C -244.7 202.6 -232.9 -0.049 -0.009 -0.034
C -141.8 186.6 -135.7 0.028 -0.003 0.014
C -99.9 65.4 -94.6 -0.029 0.004 -0.043
C 4.3 48.0 3.3 0.002 -0.005 0.013
C 46.3 -73.4 44.7 0.150 0.425 0.117
C 150.9 -90.6 142.6 2.475 4.850 2.190
C 197.0 -207.8 188.1 0.245 0.313 0.230
Cl 137.0 -360.5 136.0 -0.047 -0.005 -0.047
H -98.0 277.2 -96.1 0.003 0.011 0.005
H -145.7 -23.5 -136.3 0.000 0.004 0.008
H 49.9 137.4 44.5 0.001 -0.042 0.000
H 0.7 -162.5 3.6 0.023 -0.056 0.026
H 206.2 16.4 191.5 -2.815 -5.460 -2.490
H 275.5 -215.2 261.5 -0.013 -0.017 -0.015

## NC(=O)CC(=S)OC[C@@H]1CO1

20
positions, forces
N 37.3 -173.5 -115.9 -2.496 -7.070 -3.697
C 166.9 -140.2 -135.1 -0.296 -0.754 -0.377
O 243.4 -206.8 -202.0 0.195 0.062 -0.018
C 218.0 -13.6 -65.4 -0.113 0.090 0.096
C 119.6 99.4 -60.7 -0.024 0.010 0.033
S 125.4 233.0 -152.8 0.006 -0.007 -0.001
O 24.6 71.6 29.8 0.009 0.007 -0.023
C -92.0 153.1 35.7 0.032 -0.009 -0.001
C -199.0 71.2 101.3 0.014 -0.008 -0.007
C -169.7 -39.8 191.3 0.050 -0.011 -0.037
O -209.8 -63.5 55.1 -0.006 0.008 0.026
H -25.8 -122.0 -56.8 -0.366 -0.182 0.032
H -3.8 -283.9 -172.0 3.059 7.877 3.988
H 307.3 17.0 -118.3 0.006 -0.025 -0.030
H 244.2 -41.6 36.9 0.009 0.000 -0.006
H -71.1 244.1 92.1 -0.006 0.011 0.000
H -121.3 181.3 -65.4 -0.006 -0.002 -0.002
H -293.9 122.5 111.8 -0.013 0.006 0.000
H -243.1 -68.7 265.2 -0.024 -0.012 0.023
H -66.7 -64.7 212.6 -0.029 0.010 -0.007

## CN(/C=C/P(C)C)CC(C)(C)C

34
positions, forces
C 127.6 132.5 -109.4 -0.019 0.009 -0.007
N 39.1 99.4 -0.5 -0.017 -0.012 -0.045
C -81.6 43.0 -28.6 -0.004 -0.007 -0.010
C -129.2 8.2 -150.5 0.007 0.023 0.044
P -294.2 -61.0 -163.6 0.002 -0.021 0.005
C -366.2 46.6 -294.4 0.012 0.014 -0.010
C -260.4 -208.6 -268.3 -0.007 0.012 0.015
C 80.4 119.0 136.7 -0.043 0.013 0.031
C 157.8 3.4 202.3 0.184 -0.165 0.088
C 189.0 45.6 345.6 0.004 0.067 -0.009
C 288.3 -23.4 127.8 -0.013 -0.001 0.025
C 72.9 -123.3 203.4 1.862 -2.724 1.712
H 163.8 43.4 -161.6 -0.006 0.004 -0.004
H 75.6 195.1 -182.4 0.003 -0.011 0.011
H 213.2 187.1 -70.8 0.021 0.005 0.006
H -143.8 26.4 58.6 -0.009 -0.006 -0.006
H -68.6 21.8 -239.5 0.019 -0.010 -0.018
H -382.7 146.4 -254.1 -0.003 -0.005 -0.005
H -462.4 6.2 -326.4 -0.008 -0.008 -0.001
H -300.5 53.8 -381.3 -0.002 0.004 0.003
H -202.1 -182.5 -356.9 0.000 -0.007 -0.001
H -354.6 -253.3 -300.0 0.000 0.000 -0.009
H -205.3 -282.4 -210.2 -0.004 0.007 -0.002
H 141.9 209.3 141.2 -0.005 -0.017 0.009
H -9.3 138.4 196.1 0.008 -0.007 -0.012
H 97.3 65.0 401.5 -0.010 -0.002 0.011
H 244.0 -32.9 397.5 0.004 -0.023 -0.007
H 249.7 136.3 347.6 -0.012 -0.014 -0.007
H 350.6 66.1 123.7 0.009 0.028 0.000
H 269.6 -56.9 25.8 -0.010 -0.017 -0.021
H 345.1 -101.5 178.5 -0.015 0.011 -0.004
H -20.7 -107.5 257.3 0.079 -0.120 0.077
H 48.7 -155.6 102.1 0.076 -0.131 0.047
H 132.3 -212.4 257.7 -2.107 3.110 -1.911

## FC/C=C/C=C\C=C\CCl

20
positions, forces
F -249.9 -231.2 -150.6 -0.015 0.018 -0.007
C -153.2 -329.6 -141.7 -0.029 -0.006 0.043
C -26.8 -276.1 -84.2 -0.007 0.010 0.006
C -9.3 -149.2 -45.2 0.048 0.022 0.014
C 116.2 -101.2 9.5 -0.044 -0.028 -0.007
C 141.6 24.5 51.3 -0.019 -0.008 0.020
C 47.8 134.9 50.8 0.003 0.008 -0.022
C 80.9 258.6 90.8 0.067 0.156 -0.039
C -14.3 372.4 88.2 1.425 3.054 -1.972
Cl -41.6 436.5 254.1 0.027 -0.013 -0.097
H -136.8 -369.0 -242.0 0.006 -0.015 -0.038
H -193.6 -409.8 -79.6 0.018 0.000 -0.002
H 54.2 -347.6 -75.0 0.019 -0.017 -0.003
H -92.0 -80.4 -55.6 -0.013 0.003 -0.001
H 196.0 -174.2 16.6 0.010 0.003 -0.006
H 240.7 46.4 89.3 0.003 0.014 0.007
H -53.4 116.8 16.6 -0.008 0.000 -0.016
H 181.0 279.2 126.8 -0.021 -0.004 0.004
H -111.3 342.7 49.5 0.041 0.130 -0.074
H 27.6 464.7 24.9 -1.513 -3.328 2.193

## N=C(CC(F)(F)F)c1ccc([N+](=O)[O-])cc1

23
positions, forces
N -149.1 136.3 179.5 -0.024 0.027 -0.014
C -116.1 106.3 60.0 0.028 -0.016 0.026
C -165.2 184.8 -60.1 -0.033 -0.005 0.033
C -82.8 308.5 -86.4 0.070 0.011 -0.026
F -87.7 393.8 16.3 -0.003 0.005 0.012
F 46.1 279.6 -108.0 -0.034 0.003 0.009
F -127.7 373.1 -194.4 -0.015 0.007 -0.006
C -26.8 -10.8 39.0 -0.029 0.022 -0.009
C -5.3 -98.6 145.9 0.004 0.012 -0.025
C 77.5 -208.6 131.6 0.016 -0.028 0.018
C 139.0 -229.7 8.9 -0.119 0.070 0.179
N 227.2 -346.1 -7.2 -0.037 0.038 0.074
O 278.1 -363.6 -116.8 -0.012 0.043 -0.061
O 244.1 -417.9 90.2 0.001 -0.013 -0.018
C 120.3 -144.9 -98.7 -4.850 1.821 9.127
C 36.5 -35.3 -83.0 -0.050 0.005 0.152
H -210.3 217.7 181.3 0.007 -0.019 0.002
H -267.0 218.5 -41.6 0.013 -0.007 -0.004
H -165.5 125.6 -151.1 0.002 -0.015 -0.026
H -54.5 -78.6 239.9 0.009 0.001 -0.014
H 94.9 -277.3 212.8 0.005 -0.012 0.007
H 164.7 -162.4 -180.8 5.043 -1.942 -9.424
H 23.6 31.9 -166.5 0.007 -0.010 -0.012

## C=C(/C=C/[N+](=O)[O-])C(=O)OC

18
positions, forces
C -125.8 -162.5 -65.4 -0.014 0.025 0.004
C -62.3 -54.5 -16.9 0.012 0.023 0.022
C -137.3 43.1 61.5 0.002 -0.081 -0.039
C -91.2 155.2 117.0 0.023 0.070 0.015
N -183.5 239.3 192.1 0.064 0.031 0.024
O -300.7 206.0 202.6 -0.050 -0.008 0.003
O -134.8 340.6 241.0 -0.011 -0.024 -0.021
C 83.3 -34.1 -42.9 -0.022 -0.001 0.008
O 146.5 61.4 -5.0 -0.016 -0.014 -0.005
O 137.0 -134.1 -113.7 -0.096 0.101 0.068
C 276.6 -118.0 -141.9 -2.529 8.224 5.432
H -73.7 -236.5 -123.8 0.005 -0.013 -0.003
H -231.3 -176.4 -46.5 0.000 -0.013 -0.004
H -242.3 21.3 76.1 0.003 0.006 -0.001
H 8.8 194.3 113.9 -0.022 -0.015 0.004
H 333.3 -112.9 -49.3 -0.046 0.139 0.023
H 293.1 -27.1 -199.1 -0.013 0.118 0.103
H 301.2 -194.9 -192.6 2.712 -8.570 -5.635